## Reaction enthalpies from bond strengths (calculated, isolated molecules, 298.15 K, bond dissociation enthalpies in kJ/mol, from a machine-learned potential, ±2 kJ/mol)

CC#CCC(=O)Cl + ClCl → CC#CCCl + O=C(Cl)Cl: ΔH -65 kJ/mol
  broken: C-C in CC#CCC(=O)Cl 306, Cl-Cl in ClCl 242
  formed: C-Cl in CC#CCCl 293, C-Cl in O=C(Cl)Cl 320

O=C1CC(Br)C(=O)O1 + C → CBr + O=C1CCC(=O)O1: ΔH -4 kJ/mol
  broken: Br-C in O=C1CC(Br)C(=O)O1 248, C-H in C 438
  formed: Br-C in CBr 294, C-H in O=C1CCC(=O)O1 396

COCc1ncns1 + Cl → ClCOCc1ncns1 + [H][H]: ΔH 55 kJ/mol
  broken: C-H in COCc1ncns1 407, Cl-H in Cl 431
  formed: C-Cl in ClCOCc1ncns1 348, H-H in [H][H] 435

Sc1nccnn1 + Cl → Clc1nccnn1 + S: ΔH 29 kJ/mol
  broken: C-S in Sc1nccnn1 368, Cl-H in Cl 431
  formed: C-Cl in Clc1nccnn1 390, S-H in S 380

C=Cc1nc(O)c[nH]1 + F → Oc1c[nH]c(F)n1 + C=C: ΔH 83 kJ/mol
  broken: C-C in C=Cc1nc(O)c[nH]1 517, F-H in F 570
  formed: C-F in Oc1c[nH]c(F)n1 542, C-H in C=C 462

O=C1C=CCC(CO)C1 + Br → OCBr + O=C1C=CCCC1: ΔH 23 kJ/mol
  broken: C-C in O=C1C=CCC(CO)C1 358, Br-H in Br 365
  formed: C-Br in OCBr 287, C-H in O=C1C=CCCC1 413

CCc1nnsn1 + ClCl → Cl + ClCCc1nnsn1: ΔH -114 kJ/mol
  broken: H-C in CCc1nnsn1 429, Cl-Cl in ClCl 242
  formed: H-Cl in Cl 431, C-Cl in ClCCc1nnsn1 354